Vibrations (calculated, isolated molecules, harmonic)

O=C[C@H]1COCC[C@H]1C(=O)N[C@@H]1CC[C@]2(C(F)(F)F)CSC[C@@H]12, C15H20F3NO3S:

Harmonic vibrations (cm^-1): 19, 31, 41, 54, 68, 91, 114, 125, 129, 151, 162, 178, 205, 212, 234, 240, 274, 293, 307, 329, 344, 370, 383, 414, 434, 445, 482, 501, 521, 537, 551, 579, 587, 617, 640, 665, 680, 712, 714, 730, 762, 778, 809, 826, 870, 884, 902, 918, 927, 939, 960, 979, 995, 1006, 1021, 1028, 1059, 1065, 1075, 1116, 1120, 1129, 1132, 1156, 1157, 1168, 1181, 1189, 1208, 1210, 1214, 1240, 1242, 1252, 1256, 1261, 1266, 1281, 1294, 1302, 1322, 1328, 1336, 1340, 1344, 1376, 1384, 1387, 1401, 1412, 1415, 1427, 1429, 1495, 1497, 1501, 1502, 1508, 1512, 1516, 1549, 1734, 1777, 2928, 2965, 2984, 2998, 3020, 3040, 3043, 3065, 3077, 3083, 3084, 3095, 3097, 3117, 3119, 3122, 3139, 3140, 3145, 3619
Zero-point energy: 913.4 kJ/mol
Entropy at 298.15 K (vibrations below 60 cm^-1 counted as 60): 629.2 J/(mol K)
Rotational constants (GHz): 0.548, 0.116, 0.107

O=C[C@H]1COCCC[C@H]1C/C=N/O, C9H15NO3:

Harmonic vibrations (cm^-1): 38, 81, 117, 130, 161, 188, 200, 223, 255, 285, 302, 340, 369, 384, 404, 433, 468, 549, 573, 662, 691, 772, 822, 859, 874, 904, 928, 940, 971, 987, 1010, 1028, 1054, 1066, 1089, 1112, 1143, 1162, 1199, 1213, 1242, 1259, 1289, 1291, 1304, 1320, 1331, 1343, 1370, 1382, 1399, 1406, 1419, 1420, 1438, 1446, 1478, 1489, 1497, 1510, 1514, 1716, 1771, 2936, 2984, 3008, 3015, 3019, 3027, 3031, 3034, 3063, 3080, 3086, 3087, 3105, 3117, 3836
Zero-point energy: 628.3 kJ/mol
Entropy at 298.15 K (vibrations below 60 cm^-1 counted as 60): 462.7 J/(mol K)
Rotational constants (GHz): 1.246, 0.582, 0.489

O=C[C@H]1COCCC[C@@H]1C/C=N/O, C9H15NO3:

Harmonic vibrations (cm^-1): 30, 57, 58, 98, 142, 182, 196, 240, 251, 287, 317, 343, 369, 377, 400, 443, 507, 548, 605, 639, 685, 752, 809, 870, 900, 907, 929, 951, 970, 984, 999, 1014, 1059, 1075, 1094, 1108, 1138, 1175, 1182, 1224, 1238, 1264, 1281, 1288, 1303, 1310, 1336, 1356, 1359, 1390, 1392, 1407, 1416, 1422, 1432, 1446, 1484, 1488, 1495, 1500, 1514, 1698, 1781, 2934, 2980, 2996, 3014, 3022, 3033, 3042, 3054, 3071, 3084, 3086, 3099, 3104, 3121, 3843
Zero-point energy: 628.0 kJ/mol
Entropy at 298.15 K (vibrations below 60 cm^-1 counted as 60): 474.0 J/(mol K)
Rotational constants (GHz): 1.101, 0.524, 0.489

O=C[C@H]1COCS[C@H]1S(=O)(=O)CC(F)F, C7H10F2O4S2:

Harmonic vibrations (cm^-1): 27, 47, 51, 68, 115, 135, 155, 166, 178, 208, 231, 281, 290, 328, 354, 373, 396, 465, 498, 516, 537, 569, 645, 662, 708, 730, 807, 824, 852, 874, 915, 956, 1013, 1016, 1036, 1057, 1115, 1126, 1142, 1155, 1180, 1209, 1222, 1244, 1256, 1282, 1299, 1319, 1337, 1362, 1380, 1400, 1404, 1428, 1437, 1448, 1478, 1498, 1772, 3006, 3009, 3011, 3046, 3067, 3078, 3134, 3144, 3148, 3148
Zero-point energy: 474.7 kJ/mol
Entropy at 298.15 K (vibrations below 60 cm^-1 counted as 60): 519.2 J/(mol K)
Rotational constants (GHz): 0.807, 0.338, 0.292

O=C[C@H]1COCS[C@@H]1S(=O)(=O)CC(F)F, C7H10F2O4S2:

Harmonic vibrations (cm^-1): 40, 51, 61, 88, 94, 138, 161, 167, 197, 215, 233, 291, 323, 330, 352, 371, 392, 407, 498, 509, 535, 558, 577, 674, 728, 742, 811, 873, 879, 892, 922, 950, 989, 1004, 1039, 1090, 1114, 1137, 1143, 1168, 1178, 1185, 1221, 1240, 1270, 1284, 1285, 1339, 1345, 1373, 1389, 1401, 1408, 1419, 1430, 1453, 1479, 1506, 1767, 2967, 2994, 3013, 3080, 3082, 3092, 3110, 3135, 3142, 3154
Zero-point energy: 475.4 kJ/mol
Entropy at 298.15 K (vibrations below 60 cm^-1 counted as 60): 516.7 J/(mol K)
Rotational constants (GHz): 0.717, 0.366, 0.334

O=C[C@H]1CS[C@H](NO)C[C@]2(O[C@]3(O)CCCNC3)CCC[C@@H]12, C15H26N2O4S:

Harmonic vibrations (cm^-1): 43, 48, 60, 66, 93, 104, 126, 146, 150, 156, 175, 193, 221, 229, 237, 241, 277, 296, 312, 322, 325, 338, 352, 390, 394, 408, 423, 437, 449, 481, 505, 539, 548, 579, 600, 628, 678, 704, 741, 748, 753, 773, 798, 802, 842, 859, 860, 861, 879, 887, 901, 918, 939, 973, 978, 993, 998, 1016, 1026, 1033, 1043, 1053, 1062, 1077, 1082, 1110, 1127, 1135, 1142, 1158, 1171, 1180, 1186, 1204, 1217, 1221, 1237, 1245, 1254, 1259, 1281, 1295, 1297, 1306, 1315, 1325, 1328, 1341, 1348, 1351, 1357, 1370, 1373, 1386, 1390, 1396, 1404, 1412, 1417, 1431, 1461, 1478, 1482, 1486, 1487, 1490, 1496, 1499, 1503, 1509, 1519, 1767, 2956, 2992, 3024, 3031, 3038, 3049, 3053, 3059, 3061, 3068, 3071, 3078, 3080, 3083, 3090, 3096, 3101, 3105, 3120, 3122, 3134, 3155, 3489, 3517, 3813, 3830
Zero-point energy: 1091.8 kJ/mol
Entropy at 298.15 K (vibrations below 60 cm^-1 counted as 60): 625.6 J/(mol K)
Rotational constants (GHz): 0.379, 0.206, 0.181